Computed geometry and vibrations (gas phase, Å, at the energy minimum):

**C#C[C@@H]1[C@@H](CC=C)NCC[C@@H]1[N+](=O)[O-], C10H14N2O2**

28
C#C[C@@H]1[C@@H](CC=C)NCC[C@@H]1[N+](=O)[O-] C10H14N2O2
H 2.2899 2.2277 -3.0344
H 1.6265 -2.1017 0.1727
H -0.9386 2.7878 3.3427
C 0.1960 0.2651 0.8450
C -0.2287 1.2706 1.8152
H 1.4568 2.3919 -0.7685
N -0.9375 -1.4693 2.2745
C -0.6649 0.2791 -0.4424
H -1.7004 0.1025 -0.1545
C 1.2764 1.9385 -2.7958
H -1.2163 1.5627 -2.0428
C 0.8029 2.0226 -1.5520
C -0.6066 2.0779 2.6262
C -0.5887 1.6323 -1.1547
H 0.6397 -0.5737 -1.7442
C -0.3076 -2.0987 -0.7628
C 0.3041 -1.1201 1.4999
H -1.0111 2.3937 -0.4980
N -0.2800 -0.7748 -1.3659
H 0.4854 -3.1914 0.9474
O -2.0178 -1.3672 1.7116
H 1.2233 0.4932 0.5408
H -1.3399 -2.3288 -0.5008
C 0.5818 -2.2135 0.4729
O -0.7791 -1.8663 3.4178
H 1.0733 -1.1039 2.2663
H 0.0102 -2.8261 -1.5086
H 0.6511 1.5900 -3.6078

Harmonic vibrations (cm^-1): 26, 58, 64, 82, 111, 136, 162, 204, 263, 284, 297, 335, 351, 402, 435, 470, 497, 505, 564, 602, 656, 665, 715, 746, 752, 814, 861, 876, 885, 893, 919, 947, 964, 1001, 1033, 1036, 1054, 1080, 1120, 1133, 1164, 1183, 1233, 1246, 1267, 1287, 1311, 1325, 1334, 1356, 1365, 1376, 1381, 1388, 1407, 1410, 1456, 1480, 1486, 1497, 1508, 1611, 1689, 2174, 3020, 3037, 3054, 3062, 3089, 3095, 3106, 3113, 3126, 3138, 3146, 3234, 3461, 3494
Zero-point energy: 146.0 kcal/mol
Entropy at 298.15 K (vibrations below 60 cm^-1 counted as 60): 487.6 J/(mol K)
Rotational constants (GHz): 1.115, 0.538, 0.422

**C#C[C@H]1[C@H](CC=C)NCC[C@@H]1[N+](=O)[O-], C10H14N2O2**

28
C#C[C@H]1[C@H](CC=C)NCC[C@@H]1[N+](=O)[O-] C10H14N2O2
N -0.3737 -2.3852 1.6364
H 3.4047 -0.3941 -0.0705
O -0.8032 -3.0132 0.6814
H 2.2938 -2.0331 1.4889
H 1.5756 -2.0654 -0.1271
H 2.6694 0.4043 1.3088
O -0.4586 -2.7288 2.8044
N 1.6863 0.6999 -0.4872
H -1.3356 2.2094 -0.4776
C 0.3736 1.0291 0.0456
C -0.4554 -0.2332 0.3941
H 0.4581 -0.6235 2.3170
H 0.2134 2.8621 -1.0178
C -1.7428 0.1084 0.9940
H -2.6521 0.9353 -2.0677
H 0.2607 1.2791 -2.9366
C 0.3603 -1.1059 1.3464
C 2.4511 -0.1631 0.4007
H 1.5816 0.2505 -1.3896
C 1.7203 -1.4528 0.7649
H -1.8885 0.4440 -3.6787
H 0.5355 1.5819 0.9767
C -1.7731 0.8806 -2.6971
H -3.7144 0.6289 1.9857
C -2.7874 0.3911 1.5254
H -0.6287 -0.7963 -0.5261
C -0.3749 1.9489 -0.9210
C -0.5962 1.3411 -2.2736

Harmonic vibrations (cm^-1): 39, 48, 58, 74, 110, 138, 162, 190, 252, 284, 308, 319, 345, 401, 430, 473, 497, 502, 562, 586, 658, 661, 716, 727, 753, 798, 869, 874, 898, 907, 947, 950, 982, 1005, 1024, 1032, 1066, 1090, 1134, 1142, 1162, 1190, 1192, 1256, 1265, 1286, 1318, 1320, 1324, 1350, 1364, 1372, 1380, 1391, 1399, 1410, 1458, 1488, 1490, 1499, 1507, 1614, 1690, 2172, 3022, 3037, 3046, 3056, 3061, 3096, 3105, 3107, 3114, 3139, 3147, 3237, 3459, 3508
Zero-point energy: 145.9 kcal/mol
Entropy at 298.15 K (vibrations below 60 cm^-1 counted as 60): 490.6 J/(mol K)
Rotational constants (GHz): 0.948, 0.554, 0.435

**C#C[C@@H]1[C@@H](CO)[C@@H]([N+](=O)[O-])CN(P(C)C)[C@]1(C)[N+](=O)[O-], C11H18N3O5P**

38
C#C[C@@H]1[C@@H](CO)[C@@H]([N+](=O)[O-])CN(P(C)C)[C@]1(C)[N+](=O)[O-] C11H18N3O5P
H 1.9481 0.7987 -3.9583
H -1.2379 -2.5078 2.7217
N 0.2276 0.7088 -0.7045
C -2.5544 -0.5490 1.4726
C -1.3226 -0.5735 0.6824
C 1.3388 0.3858 0.1784
O -0.7640 3.0497 0.5343
C -1.0381 0.7669 -0.0403
C 1.6266 0.3531 -3.0159
N 1.3652 -1.9789 -0.3682
H 2.0137 3.3479 -2.6565
C 1.7188 2.8345 -1.7405
O -0.9780 1.6804 2.1956
C -3.5773 -0.5677 2.1091
C -0.1459 -1.1294 1.5021
N -0.9405 1.9374 1.0039
H -2.0821 2.1107 -1.3685
H -1.4832 -1.2600 -0.1520
H 2.5158 0.1058 -2.4346
C 1.1795 -1.0059 0.7676
H -2.2603 0.3947 -1.7491
O 2.5135 -2.1389 -0.7497
H -4.4740 -0.5689 2.6778
H 1.4190 1.0957 1.0108
O 0.7732 -3.0250 2.5722
H 2.6182 2.4398 -1.2663
P 0.5024 1.5411 -2.1966
H -3.1229 1.0834 -0.3603
C -2.2042 1.1221 -0.9418
H 2.0036 -1.2303 1.4380
H -0.0219 -0.4983 2.3838
H 1.0845 -0.5647 -3.2390
H 1.2456 3.5578 -1.0789
H 2.2703 0.4330 -0.3778
H -0.7387 -3.1752 1.1545
O 0.3847 -2.5091 -0.8692
C -0.4308 -2.5427 1.9888
H 0.6277 -3.9220 2.8746

Harmonic vibrations (cm^-1): 22, 40, 64, 70, 78, 88, 99, 124, 136, 149, 174, 186, 207, 210, 222, 232, 236, 250, 261, 280, 298, 314, 337, 345, 360, 379, 394, 421, 437, 455, 488, 534, 582, 625, 638, 646, 673, 679, 702, 712, 717, 764, 828, 836, 844, 854, 874, 892, 908, 934, 967, 978, 1006, 1024, 1057, 1075, 1086, 1097, 1138, 1154, 1182, 1223, 1234, 1264, 1275, 1292, 1310, 1316, 1318, 1335, 1340, 1368, 1377, 1379, 1393, 1401, 1420, 1424, 1459, 1462, 1465, 1474, 1481, 1489, 1500, 1511, 1534, 1598, 1606, 2175, 3000, 3028, 3029, 3041, 3058, 3065, 3074, 3093, 3111, 3112, 3129, 3137, 3138, 3142, 3145, 3180, 3460, 3865
Zero-point energy: 188.1 kcal/mol
Entropy at 298.15 K (vibrations below 60 cm^-1 counted as 60): 632.9 J/(mol K)
Rotational constants (GHz): 0.404, 0.335, 0.227

**C#C[C@@H]1[C@H](CO)[C@@H]([N+](=O)[O-])CN(P(C)C)[C@@]1(C)[N+](=O)[O-], C11H18N3O5P**

38
C#C[C@@H]1[C@H](CO)[C@@H]([N+](=O)[O-])CN(P(C)C)[C@@]1(C)[N+](=O)[O-] C11H18N3O5P
N 0.3562 -2.7800 1.1815
H -2.6269 0.5422 0.0532
C -1.3285 1.2213 1.5378
H 2.2372 0.1096 -3.1334
O 1.0869 -3.0656 2.1171
H -0.9139 2.4734 3.3820
H 0.6853 -1.5315 -1.0878
C 3.1165 1.4406 0.2712
H -1.6618 -1.6620 -0.2356
C -1.0995 1.8824 2.5191
C 0.9161 -0.8847 -0.2341
H -0.4261 2.6111 -2.0425
P 1.9753 1.4868 -1.1590
C -0.9200 2.3273 -1.1181
H 3.1913 -0.5762 -1.7987
H 3.3721 0.4317 0.5979
O -2.3813 -0.0845 -2.2031
H -0.5385 2.9464 -0.3109
H -1.9930 2.4834 -1.2141
C 0.0677 -1.3250 0.9545
H 2.6739 1.9860 1.1030
H -2.0882 -0.9964 2.7032
H 4.0378 1.9469 -0.0195
H 0.3839 -0.8232 1.8659
N 0.6806 0.5177 -0.5485
O -0.1292 -3.5798 0.3952
C 2.8689 0.3474 -2.2805
O -3.6724 -1.3190 1.5074
C -1.5928 0.3954 0.3580
N -1.1841 0.1236 -2.0949
H 1.9668 -1.0179 0.0126
H -2.1323 -2.6197 2.0032
H -3.9510 -1.9305 0.8225
O -0.3450 -0.1520 -2.9334
H 3.7547 0.8719 -2.6406
C -2.3090 -1.5609 1.7981
C -0.6753 0.8629 -0.7936
C -1.4024 -1.0988 0.6647

Harmonic vibrations (cm^-1): 26, 37, 56, 61, 70, 77, 90, 114, 129, 135, 176, 183, 202, 205, 211, 236, 241, 253, 269, 285, 300, 304, 316, 328, 342, 362, 388, 412, 449, 472, 477, 548, 578, 630, 650, 663, 670, 701, 715, 717, 731, 744, 781, 830, 842, 850, 873, 912, 934, 958, 963, 970, 979, 1022, 1051, 1083, 1105, 1119, 1132, 1140, 1164, 1206, 1232, 1255, 1280, 1292, 1318, 1328, 1330, 1338, 1348, 1376, 1384, 1390, 1394, 1415, 1420, 1422, 1438, 1461, 1466, 1474, 1481, 1492, 1496, 1512, 1520, 1604, 1609, 2173, 3016, 3027, 3033, 3037, 3055, 3064, 3108, 3110, 3112, 3113, 3118, 3128, 3131, 3146, 3150, 3165, 3457, 3837
Zero-point energy: 188.0 kcal/mol
Entropy at 298.15 K (vibrations below 60 cm^-1 counted as 60): 640.9 J/(mol K)
Rotational constants (GHz): 0.395, 0.283, 0.244